## Computed tautomers (isolated molecules, 298.15 K, ±0.02 eV)

tautomer A: tautomer B | ΔH (A to B) (eV) | ΔG (A to B) (eV)
CC(=O)Oc1c(N)cccc1C#N: C=C(O)Oc1c(N)cccc1C#N | 1.060 | 1.067